A distorted molecule, calculated positions (bohr) and forces (hartree/bohr, ±0.00018). Atoms in the order of the SMILES, hydrogens last

# C#CC/C=C/C=C/F

Energy above the relaxed shape: 0.0090 hartree

15
positions, forces
C 1.948 0.156 -5.569 -0.0302 -0.0138 0.0217
C 0.191 -0.663 -4.372 0.0007 -0.0045 -0.0075
C -1.944 -1.699 -2.965 0.0105 0.0243 0.0170
C -1.753 -1.036 -0.151 -0.0745 -0.0488 -0.0214
C 0.007 0.164 1.020 0.0408 0.0328 0.0306
C -0.010 0.732 3.751 0.0086 -0.0047 -0.0311
C 1.844 1.982 4.842 0.0244 0.0128 -0.0034
F 1.879 2.382 7.333 -0.0022 0.0019 0.0061
H 3.455 0.782 -6.587 0.0295 0.0137 -0.0199
H -2.023 -3.717 -3.120 0.0002 -0.0118 -0.0043
H -3.695 -0.927 -3.750 0.0008 -0.0018 0.0027
H -3.396 -1.844 0.926 0.0165 0.0115 -0.0082
H 1.590 0.808 -0.099 0.0044 0.0044 0.0021
H -1.519 0.080 4.867 -0.0172 -0.0082 0.0120
H 3.517 2.814 3.921 -0.0122 -0.0076 0.0035